# Bond strengths of OC1CCN(F)C1 (computed, isolated molecules, 298.15 K, some bonds left out, from a machine-learned potential, ±1.8 kJ/mol)

bond	radicals formed	bond dissociation enthalpy (kJ/mol)
F-N	OC1CC[N]C1 + fluorine atom, [F]	286.0
C-O	hydroxyl radical, [OH] + FN1C[CH]CC1	389.1
C-H	O[C]1CCN(F)C1 + hydrogen atom, [H]	400.2
C-H	OC1[CH]CN(F)C1 + hydrogen atom, [H]	415.8
O-H	[O]C1CCN(F)C1 + hydrogen atom, [H]	436.3